Vibrations of C=C[C@H](N)O/C=C\OC(C)=O, C7H11NO3, computed (gas phase, harmonic)

Harmonic vibrations (cm^-1): 28, 56, 68, 71, 108, 126, 156, 199, 259, 310, 375, 410, 418, 475, 540, 561, 604, 641, 688, 751, 756, 819, 900, 918, 929, 963, 986, 990, 1024, 1057, 1066, 1070, 1149, 1175, 1253, 1264, 1318, 1332, 1371, 1404, 1416, 1430, 1465, 1481, 1488, 1650, 1700, 1730, 1821, 3065, 3088, 3141, 3157, 3183, 3187, 3210, 3253, 3261, 3529, 3630
Zero-point energy: 469.4 kJ/mol
Entropy at 298.15 K (vibrations below 60 cm^-1 counted as 60): 464.2 J/(mol K)
Rotational constants (GHz): 2.153, 0.575, 0.482